## Calculated tautomers (gas phase, 298.15 K, ±0.016 eV)

tautomer A: tautomer B, ΔH (A to B) (eV), ΔG (A to B) (eV)
CS(=O)CC=C(N)O: CS(=O)CCC(N)=O, -0.671, -0.678
CS(=O)CCC(=N)O: CS(=O)CCC(N)=O, -0.490, -0.513
CC(C=[N+]([O-])O)CO: CC(CO)C[N+](=O)[O-], -0.542, -0.522